Computed bond strengths (isolated molecules, 298.15 K, some bonds left out, machine-learned potential, ±0.6 kcal/mol)

NC(=O)CC=Cc1cccc(C=O)c1:

bond	radicals formed	bond dissociation enthalpy (kcal/mol)
C-C	[CH]=CCC(N)=O + O=Cc1c[c]ccc1	117.5
C-H	NC(=O)CC=Cc1cc[c]c(C=O)c1 + hydrogen atom, [H]	113.8
C-H	NC(=O)CC=Cc1c[c]cc(C=O)c1 + hydrogen atom, [H]	113.1
N-H	[NH]C(=O)CC=Cc1cccc(C=O)c1 + hydrogen atom, [H]	113.1
C-H	NC(=O)CC=Cc1[c]ccc(C=O)c1 + hydrogen atom, [H]	112.2
C-H	NC(=O)CC=Cc1[c]c(C=O)ccc1 + hydrogen atom, [H]	111.4
C-H	NC(=O)C[C]=Cc1cccc(C=O)c1 + hydrogen atom, [H]	108.1
C-H	NC(=O)CC=[C]c1cccc(C=O)c1 + hydrogen atom, [H]	105.4
C-N	amino radical, [NH2] + O=[C]CC=Cc1cccc(C=O)c1	99.0
C-C	NC(=O)CC=Cc1c[c]ccc1 + formyl radical, [CH]=O	98.9
C-C	[CH2]C(N)=O + [CH]=Cc1cccc(C=O)c1	97.8
C-H	NC(=O)CC=Cc1cccc([C]=O)c1 + hydrogen atom, [H]	91.1
C-H	NC(=O)[CH]C=Cc1cccc(C=O)c1 + hydrogen atom, [H]	78.0
C-C	N[C]=O + [CH2]C=Cc1cccc(C=O)c1	68.4

O=C(CO)Nc1cccc(-c2ccccc2)c1:

bond	radicals formed	bond dissociation enthalpy (kcal/mol)
C-C	O=C(CO)Nc1c[c]ccc1 + phenyl radical, [c]1ccccc1	118.1
C-H	O=C(CO)Nc1[c]ccc(-c2ccccc2)c1 + hydrogen atom, [H]	113.4
C-H	O=C(CO)Nc1cc[c]c(-c2ccccc2)c1 + hydrogen atom, [H]	113.1
C-H	O=C(CO)Nc1cccc(-c2cc[c]cc2)c1 + hydrogen atom, [H]	112.9
C-H	O=C(CO)Nc1[c]c(-c2ccccc2)ccc1 + hydrogen atom, [H]	112.8
C-H	O=C(CO)Nc1c[c]cc(-c2ccccc2)c1 + hydrogen atom, [H]	112.8
C-H	O=C(CO)Nc1cccc(-c2c[c]ccc2)c1 + hydrogen atom, [H]	112.5
C-H	O=C(CO)Nc1cccc(-c2[c]cccc2)c1 + hydrogen atom, [H]	112.3
C-N	[NH]C(=O)CO + [c]1cccc(-c2ccccc2)c1	111.0
O-H	[O]CC(=O)Nc1cccc(-c2ccccc2)c1 + hydrogen atom, [H]	104.9
N-H	O=C(CO)[N]c1cccc(-c2ccccc2)c1 + hydrogen atom, [H]	95.9
C-O	[CH2]C(=O)Nc1cccc(-c2ccccc2)c1 + hydroxyl radical, [OH]	91.2
C-N	O=[C]CO + [NH]c1cccc(-c2ccccc2)c1	85.9
C-C	O=[C]Nc1cccc(-c2ccccc2)c1 + [CH2]O	85.4
C-H	O=C([CH]O)Nc1cccc(-c2ccccc2)c1 + hydrogen atom, [H]	84.0

O=C(Nc1ccccc1)NC1CCCc2ccccc2CC1:

bond	radicals formed	bond dissociation enthalpy (kcal/mol)
C-H	O=C(Nc1cc[c]cc1)NC1CCCc2ccccc2CC1 + hydrogen atom, [H]	109.2
C-H	O=C(Nc1ccccc1)NC1CCCc2cc[c]cc2CC1 + hydrogen atom, [H]	108.2
C-H	O=C(Nc1c[c]ccc1)NC1CCCc2ccccc2CC1 + hydrogen atom, [H]	108.1
C-H	O=C(Nc1[c]cccc1)NC1CCCc2ccccc2CC1 + hydrogen atom, [H]	108.1
C-H	O=C(Nc1ccccc1)NC1CCCc2c[c]ccc2CC1 + hydrogen atom, [H]	108.1
C-H	O=C(Nc1ccccc1)NC1CCCc2ccc[c]c2CC1 + hydrogen atom, [H]	107.9
C-H	O=C(Nc1ccccc1)NC1CCCc2[c]cccc2CC1 + hydrogen atom, [H]	107.6
C-N	[NH]C(=O)NC1CCCc2ccccc2CC1 + phenyl radical, [c]1ccccc1	99.7
N-H	O=C([N]C1CCCc2ccccc2CC1)Nc1ccccc1 + hydrogen atom, [H]	95.4
C-H	O=C(Nc1ccccc1)NC1C[CH]Cc2ccccc2CC1 + hydrogen atom, [H]	93.5
C-H	O=C(Nc1ccccc1)NC1[CH]CCc2ccccc2CC1 + hydrogen atom, [H]	93.3
C-H	O=C(N[C]1CCCc2ccccc2CC1)Nc1ccccc1 + hydrogen atom, [H]	90.5
C-N	O=[C]Nc1ccccc1 + [NH]C1CCCc2ccccc2CC1	89.8
C-N	[NH]C(=O)Nc1ccccc1 + [CH]1CCCc2ccccc2CC1	87.7
N-H	O=C([N]c1ccccc1)NC1CCCc2ccccc2CC1 + hydrogen atom, [H]	86.6
C-H	O=C(Nc1ccccc1)NC1CC[CH]c2ccccc2CC1 + hydrogen atom, [H]	85.5
C-H	O=C(Nc1ccccc1)NC1C[CH]c2ccccc2CCC1 + hydrogen atom, [H]	84.3
C-N	O=[C]NC1CCCc2ccccc2CC1 + [NH]c1ccccc1	75.8

C=CCC(=O)C(=O)c1ccc(Cl)cc1:

bond	radicals formed	bond dissociation enthalpy (kcal/mol)
C-H	C=CCC(=O)C(=O)c1c[c]c(Cl)cc1 + hydrogen atom, [H]	114.6
C-H	C=CCC(=O)C(=O)c1[c]cc(Cl)cc1 + hydrogen atom, [H]	112.7
C-H	[CH]=CCC(=O)C(=O)c1ccc(Cl)cc1 + hydrogen atom, [H]	111.4
C-H	C=[C]CC(=O)C(=O)c1ccc(Cl)cc1 + hydrogen atom, [H]	108.5
C-C	C=CCC(=O)[C]=O + Clc1cc[c]cc1	97.2
C-Cl	C=CCC(=O)C(=O)c1cc[c]cc1 + chlorine atom, [Cl]	96.9
C-C	vinyl radical, [CH]=C + [CH2]C(=O)C(=O)c1ccc(Cl)cc1	93.4
C-H	C=C[CH]C(=O)C(=O)c1ccc(Cl)cc1 + hydrogen atom, [H]	81.4
C-C	C=CC[C]=O + O=[C]c1ccc(Cl)cc1	72.8
C-C	allyl radical, [CH2]C=C + O=[C]C(=O)c1ccc(Cl)cc1	67.1

N#Cc1ccc(N2C=CNC=C2)cc1:

bond	radicals formed	bond dissociation enthalpy (kcal/mol)
C-C	[C]#N + [c]1ccc(N2C=CNC=C2)cc1	137.3
C-H	N#Cc1[c]cc(N2C=CNC=C2)cc1 + hydrogen atom, [H]	113.9
C-H	N#Cc1c[c]c(N2C=CNC=C2)cc1 + hydrogen atom, [H]	112.4
C-H	N#Cc1ccc(N2C=[C]NC=C2)cc1 + hydrogen atom, [H]	102.4
C-H	N#Cc1ccc(N2[C]=CNC=C2)cc1 + hydrogen atom, [H]	101.0
C-N	N#Cc1cc[c]cc1 + C1=CNC=C[N]1	66.4
N-H	N#Cc1ccc(N2C=C[N]C=C2)cc1 + hydrogen atom, [H]	64.7

CCc1cccc2cc(S)[nH]c12:

bond	radicals formed	bond dissociation enthalpy (kcal/mol)
C-H	CCc1cccc2[c]c(S)[nH]c12 + hydrogen atom, [H]	120.3
C-H	CCc1cc[c]c2cc(S)[nH]c12 + hydrogen atom, [H]	113.4
C-H	CCc1c[c]cc2cc(S)[nH]c12 + hydrogen atom, [H]	113.0
C-H	CCc1[c]ccc2cc(S)[nH]c12 + hydrogen atom, [H]	112.9
C-H	[CH2]Cc1cccc2cc(S)[nH]c12 + hydrogen atom, [H]	100.8
C-S	CCc1cccc2c[c][nH]c12 + sulfanyl radical, [SH]	94.8
N-H	CCc1cccc2c1[N]C(S)=C2 + hydrogen atom, [H]	88.1
C-H	C[CH]c1cccc2cc(S)[nH]c12 + hydrogen atom, [H]	86.7
C-C	methyl radical, [CH3] + [CH2]c1cccc2cc(S)[nH]c12	76.5
S-H	CCc1cccc2cc([S])[nH]c12 + hydrogen atom, [H]	71.7